Reaction thermochemistry (calculated, isolated molecules, 298.15 K, from a machine-learned potential, ±3 kJ/mol)

| reaction | heat of reaction (kJ/mol) | ΔG (kJ/mol) |
| --- | --- | --- |
| CC(=O)OC(=O)CB(O)O + O → CC(=O)O + O=C(O)CB(O)O | -46.5 | -51.7 |
| CC(=O)OC(=O)CB(O)O + C → CC + O=COC(=O)CB(O)O | 37.8 | 34.3 |
| CC(=O)OC(=O)CB(O)O + ClCl → CC(=O)OC(=O)C(Cl)B(O)O + Cl | -89.2 | -87.2 |
| CC(=O)OC(=O)CB(O)O + C → CC(=O)OC=O + CCB(O)O | 52.3 | 39.6 |
| CC(=O)OC(=O)CB(O)O + ClCl → O=C(CCl)OC(=O)CB(O)O + Cl | -92.3 | -89.2 |